Conformers of NCC/C=C\CS (calculated, gas phase, atoms numbered as in the SMILES, hydrogens last, ±0.4 kJ/mol)

| conformer | shape | energy above the lowest (kJ/mol) |
| --- | --- | --- |
| 1 | H8-N1-C2-C3 175°; N1-C2-C3-C4 61°; C2-C3-C4-C5 -111°; C4-C5-C6-S7 100°; C5-C6-S7-H18 -65° | 0.00 |
| 2 | H8-N1-C2-C3 172°; N1-C2-C3-C4 -71°; C2-C3-C4-C5 102°; C4-C5-C6-S7 -107°; C5-C6-S7-H18 56° | 4.40 |
| 3 | H8-N1-C2-C3 177°; N1-C2-C3-C4 67°; C2-C3-C4-C5 -95°; C4-C5-C6-S7 115°; C5-C6-S7-H18 63° | 4.75 |
| 4 | H8-N1-C2-C3 177°; N1-C2-C3-C4 71°; C2-C3-C4-C5 -94°; C4-C5-C6-S7 121°; C5-C6-S7-H18 -179° | 8.01 |
| 5 | H8-N1-C2-C3 177°; N1-C2-C3-C4 64°; C2-C3-C4-C5 -102°; C4-C5-C6-S7 -101°; C5-C6-S7-H18 -57° | 8.38 |